Computed conformers (isolated molecules, atoms numbered as in the SMILES, hydrogens last, from a machine-learned potential, ±0.1 kcal/mol)

c1ccc2c(c1)CCOCC2

conformer: shape; ΔE (kcal/mol)
- 1: differs in other angles; 0.00
- 2: differs in other angles; 3.76

c1ccc2c(c1)CCS[C@@H]1OCN[C@@H]21

- 1: differs in other angles; 0.00
- 2: differs in other angles; 0.70
- 3: differs in other angles; 2.59
- 4: differs in other angles; 6.90

c1ccc2c(c1)CCS[C@@H]1OCN[C@H]21

- 1: differs in other angles; 0.00
- 2: differs in other angles; 0.48
- 3: differs in other angles; 5.53
- 4: differs in other angles; 6.89

c1ccc2c(c1)CCSCN2

- 1: differs in other angles; 0.00
- 2: differs in other angles; 1.66

c1ccc2c(c1)CN[C@@H](Cc1ccsc1)C2

conformer: shape | ΔE (kcal/mol)
- 1: N8-C9-C10-C11 -63°; C9-C10-C11-C12 -74° | 0.00
- 2: N8-C9-C10-C11 -61°; C9-C10-C11-C12 96° | 0.62
- 3: N8-C9-C10-C11 61°; C9-C10-C11-C12 94° | 0.83
- 4: N8-C9-C10-C11 -176°; C9-C10-C11-C12 68° | 1.13
- 5: N8-C9-C10-C11 -72°; C9-C10-C11-C12 66° | 1.82

c1ccc2c(c1)CNC[C@@H]2CN1C[C@H]2CCCC[C@@H]21

- 1: C9-C10-C11-N12 58°; C10-C11-N12-C13 74°; C13 on C14 equatorial; N12 on C19 equatorial | 0.00
- 2: C9-C10-C11-N12 -60°; C10-C11-N12-C13 168° | 0.84
- 3: C9-C10-C11-N12 105°; C10-C11-N12-C13 -170°; C13 on C14 equatorial; N12 on C19 equatorial | 2.40
- 4: C9-C10-C11-N12 63°; C10-C11-N12-C13 76° | 3.09
- 5: C9-C10-C11-N12 174°; C10-C11-N12-C13 107°; C13 on C14 equatorial; N12 on C19 equatorial | 3.35